# Geometry and vibrations, calculated (isolated molecules, Å, at the energy minimum)

## CC[C@H]1[C@H](NN)[C@H](C)[C@@H](C(F)(F)CN)[C@H]1B(O)O, C10H22BF2N3O2

Harmonic vibrations (cm^-1): 35, 48, 65, 76, 89, 94, 121, 131, 152, 181, 196, 203, 216, 232, 255, 260, 269, 275, 290, 303, 329, 340, 363, 382, 420, 467, 475, 499, 518, 540, 557, 602, 618, 674, 712, 726, 762, 809, 834, 860, 861, 888, 896, 913, 928, 969, 981, 1009, 1018, 1030, 1044, 1050, 1065, 1084, 1117, 1120, 1130, 1134, 1161, 1170, 1179, 1196, 1216, 1227, 1250, 1257, 1282, 1287, 1301, 1307, 1333, 1344, 1348, 1377, 1384, 1400, 1404, 1405, 1412, 1416, 1417, 1431, 1437, 1482, 1494, 1503, 1508, 1512, 1517, 1523, 1666, 1676, 2958, 3024, 3027, 3028, 3029, 3052, 3053, 3076, 3079, 3085, 3097, 3107, 3110, 3119, 3141, 3436, 3474, 3514, 3577, 3598, 3839, 3882
Zero-point energy: 216.4 kcal/mol
Entropy at 298.15 K (vibrations below 60 cm^-1 counted as 60): 599.1 J/(mol K)
Rotational constants (GHz): 0.548, 0.337, 0.249

40
CC[C@H]1[C@H](NN)[C@H](C)[C@@H](C(F)(F)CN)[C@H]1B(O)O
C -3.4508 1.5247 -0.5016
C -2.6951 0.8756 0.6505
C -1.1854 0.9094 0.4518
C -0.3767 0.2495 1.5902
N 0.3077 1.2805 2.3733
N -0.6621 2.1300 2.9969
C 0.6600 -0.6619 0.9018
C 1.9226 -0.9267 1.7094
C 0.8230 0.0149 -0.4688
C 1.6248 -0.7415 -1.5071
F 1.2784 -2.0681 -1.4921
F 1.2588 -0.2949 -2.7652
C 3.1365 -0.6186 -1.4250
N 3.8635 -1.3700 -2.4276
C -0.6468 0.2890 -0.8626
B -1.4031 -1.0057 -1.3939
O -1.9563 -1.8972 -0.5204
O -1.5502 -1.2758 -2.7249
H -3.0990 2.5438 -0.6711
H -3.3210 0.9715 -1.4334
H -4.5196 1.5696 -0.2963
H -2.9155 1.4073 1.5772
H -3.0281 -0.1547 0.7785
H -0.8822 1.9601 0.4511
H -1.0379 -0.3530 2.2295
H 0.8679 0.8255 3.0856
H -1.0287 1.7033 3.8431
H -0.1933 2.9853 3.2591
H 0.1634 -1.6166 0.7262
H 1.6668 -1.2561 2.7186
H 2.5114 -1.7263 1.2631
H 2.5506 -0.0392 1.7880
H 1.3224 0.9787 -0.3215
H 3.3766 0.4400 -1.5225
H 3.4592 -0.9343 -0.4362
H 3.6477 -2.3545 -2.3462
H 3.5736 -1.0836 -3.3528
H -0.6769 1.0387 -1.6565
H -2.3466 -2.6374 -0.9919
H -1.0399 -0.6815 -3.2761

## CC[C@H]1[C@H](NN)[C@H](C)[C@@H](C(F)(F)CN)[C@@H]1B(O)O, C10H22BF2N3O2

Harmonic vibrations (cm^-1): 29, 53, 70, 78, 95, 107, 122, 131, 142, 166, 191, 199, 219, 227, 233, 245, 255, 266, 282, 293, 330, 342, 372, 398, 425, 468, 492, 536, 550, 564, 592, 604, 636, 690, 728, 787, 835, 841, 845, 859, 878, 911, 915, 940, 952, 965, 979, 1012, 1040, 1045, 1056, 1060, 1076, 1096, 1111, 1120, 1136, 1145, 1147, 1164, 1187, 1189, 1236, 1246, 1252, 1263, 1276, 1291, 1309, 1326, 1328, 1345, 1353, 1364, 1383, 1387, 1404, 1411, 1412, 1419, 1422, 1443, 1459, 1483, 1494, 1502, 1503, 1508, 1512, 1528, 1658, 1674, 2986, 3021, 3022, 3026, 3036, 3047, 3053, 3066, 3068, 3074, 3093, 3110, 3115, 3124, 3137, 3456, 3463, 3489, 3528, 3578, 3620, 3843
Zero-point energy: 216.7 kcal/mol
Entropy at 298.15 K (vibrations below 60 cm^-1 counted as 60): 596.7 J/(mol K)
Rotational constants (GHz): 0.475, 0.347, 0.321

40
CC[C@H]1[C@H](NN)[C@H](C)[C@@H](C(F)(F)CN)[C@@H]1B(O)O
C -1.6768 -3.1515 0.4156
C -0.6245 -2.5037 -0.4741
C 0.2046 -1.4594 0.2712
C 1.3867 -0.9611 -0.5568
N 2.4073 -0.4031 0.3437
N 3.1108 -1.4761 0.9839
C 0.7894 0.1405 -1.4346
C 1.8035 1.0164 -2.1589
C -0.1426 0.8830 -0.4641
C -1.3158 1.5683 -1.1232
F -2.0519 0.6677 -1.8457
F -0.8527 2.4815 -2.0443
C -2.2578 2.2950 -0.1863
N -1.5197 3.2864 0.5807
C -0.6109 -0.1705 0.5852
B -0.3730 0.3732 2.0499
O 0.8811 0.5982 2.5232
O -1.4488 0.6255 2.8582
H -2.3703 -2.4132 0.8179
H -1.2057 -3.6568 1.2591
H -2.2596 -3.8879 -0.1358
H 0.0446 -3.2784 -0.8580
H -1.1079 -2.0430 -1.3394
H 0.5917 -1.9259 1.1801
H 1.8248 -1.7630 -1.1649
H 3.0512 0.1607 -0.1993
H 3.5310 -1.1147 1.8290
H 3.8548 -1.8205 0.3862
H 0.1766 -0.3690 -2.1816
H 1.3104 1.6535 -2.8884
H 2.3325 1.6753 -1.4680
H 2.5384 0.4057 -2.6870
H 0.4176 1.6825 0.0241
H -2.6821 1.5658 0.5003
H -3.0673 2.6983 -0.8020
H -1.3502 4.1137 0.0263
H -2.0438 3.5628 1.3970
H -1.6700 -0.3849 0.4384
H 1.5338 0.3763 1.8292
H -1.1593 0.9527 3.7134

## CC[C@H]1[C@H](NN)[C@@H](C)[C@H](C(F)(F)CN)[C@H]1B(O)O, C10H22BF2N3O2

Harmonic vibrations (cm^-1): 38, 41, 57, 59, 93, 98, 114, 125, 137, 163, 191, 198, 216, 229, 232, 246, 250, 259, 278, 307, 333, 334, 358, 416, 429, 462, 471, 497, 522, 540, 565, 596, 604, 618, 673, 710, 790, 798, 822, 843, 861, 891, 914, 926, 967, 977, 995, 1026, 1032, 1042, 1050, 1058, 1075, 1085, 1090, 1099, 1128, 1145, 1168, 1170, 1181, 1208, 1218, 1234, 1252, 1260, 1265, 1286, 1289, 1304, 1327, 1338, 1343, 1353, 1365, 1386, 1397, 1407, 1415, 1420, 1424, 1443, 1452, 1492, 1493, 1504, 1509, 1512, 1514, 1519, 1661, 1669, 2914, 3007, 3011, 3020, 3021, 3039, 3046, 3047, 3060, 3083, 3090, 3109, 3110, 3133, 3144, 3442, 3482, 3516, 3575, 3602, 3844, 3874
Zero-point energy: 215.9 kcal/mol
Entropy at 298.15 K (vibrations below 60 cm^-1 counted as 60): 606.7 J/(mol K)
Rotational constants (GHz): 0.455, 0.349, 0.277

40
CC[C@H]1[C@H](NN)[C@@H](C)[C@H](C(F)(F)CN)[C@H]1B(O)O
C 0.4304 2.8968 2.4582
C 0.1191 1.4054 2.4611
C 0.4390 0.7316 1.1330
C 0.2599 -0.7848 1.1271
N 1.3121 -1.4261 1.9013
N 1.0029 -2.8033 2.1453
C 0.3017 -1.1739 -0.3571
C -0.4736 -2.4345 -0.7129
C -0.2121 0.0750 -1.1195
C 0.7385 0.5047 -2.2157
F 1.9353 0.8947 -1.6804
F 0.2257 1.6246 -2.8284
C 1.0317 -0.5072 -3.3034
N -0.1997 -0.8616 -3.9941
C -0.4213 1.1941 -0.0682
B -1.9446 1.3943 0.3123
O -2.8753 0.3889 0.3370
O -2.3814 2.6410 0.6479
H 0.2294 3.3415 3.4320
H -0.1744 3.4204 1.7208
H 1.4816 3.0654 2.2217
H 0.6941 0.9292 3.2611
H -0.9354 1.2450 2.7082
H 1.4891 0.9243 0.8882
H -0.7343 -1.0286 1.5412
H 1.4098 -0.9327 2.7812
H 1.8744 -3.2790 2.3309
H 0.4150 -2.9038 2.9675
H 1.3597 -1.3256 -0.5853
H -0.0675 -3.2987 -0.1943
H -1.5233 -2.3402 -0.4172
H -0.4610 -2.6093 -1.7888
H -1.1378 -0.1668 -1.6458
H 1.4519 -1.3977 -2.8389
H 1.8031 -0.0617 -3.9388
H -0.0249 -1.6008 -4.6597
H -0.5401 -0.0658 -4.5173
H -0.0518 2.1488 -0.4429
H -2.5282 -0.4633 0.0716
H -3.3177 2.6397 0.8609